# Geometry, calculated (gas phase, Å, at the energy minimum)

35
C11H19NO3S
C 1.9166 -1.7613 -0.6047
H -0.0999 -2.4940 -0.5675
C 0.7107 -2.3197 0.1426
H -0.8084 -1.7030 1.5453
H -0.1622 -1.1723 4.4423
H 0.6333 2.6722 0.0173
H 1.5171 2.2977 -1.4519
O -1.2215 -0.0366 -0.1550
H -0.4996 1.2443 -2.4367
H 0.7693 -0.5712 -1.9714
H -0.2416 0.7561 1.4681
H 1.9641 0.7462 0.4999
C -3.3648 1.4488 -2.4782
H 2.4281 -0.0200 -1.7827
H -0.9195 2.8495 -1.8474
C -1.6567 1.2333 -0.6428
H -2.7108 2.0451 -3.0986
C 1.5688 -0.4216 -1.2420
C 0.7284 1.9387 -0.7887
C -0.0434 0.0638 0.6383
N 0.2137 -0.5480 3.7428
O 2.3403 -0.5837 2.4791
H -3.6663 0.3886 -0.6970
H 0.9407 -3.2711 0.6198
S 1.1583 -1.3692 2.6672
H 0.7329 0.2155 4.1521
C 1.1300 0.5918 -0.1872
H -4.3510 1.2361 -2.8635
H 2.7579 -1.6365 0.0799
H -1.8063 1.8899 0.2296
C -0.5986 1.8538 -1.5371
C 0.1600 -1.3476 1.1885
C -2.9854 0.9902 -1.2876
O 1.2417 -2.7302 3.0956
H 2.2245 -2.4758 -1.3685

Structure: C=C[C@@H]1CC[C@@H]2CCC[C@@H](S(N)(=O)=O)[C@@H]2O1

35
C11H19NO3S
O 1.0197 0.8969 -0.3964
C -0.2521 -0.8706 -1.3878
H -2.9319 -2.5685 0.0478
C -1.7768 -1.1090 1.1484
H -1.5912 -2.4173 -2.0545
C 2.7419 0.7028 1.3181
H 0.8260 -0.9899 0.4162
C -1.2047 -2.0399 -1.1094
O -1.5086 -0.4790 -3.6584
H 2.0511 2.4415 0.3368
H 0.0933 1.4698 -4.0206
H 0.6194 -1.2281 -1.9371
H -0.6010 -2.8354 -0.6644
H -0.0675 2.6824 1.3544
H 3.0661 0.9938 2.3116
O -1.8968 1.1479 -1.8453
C 1.6171 1.5226 0.7382
H 1.0650 2.3194 2.6532
H 0.6504 1.7396 -2.4446
H -1.5420 0.8885 0.4107
N 0.3139 1.0651 -3.1200
H 0.3087 -0.0652 2.6369
C 3.3640 -0.2889 0.6854
S -1.0069 0.2718 -2.5485
C 0.5655 1.9007 1.7779
H -2.9938 -0.9435 -0.6167
C -0.2986 0.7023 2.1455
C 0.2058 -0.2306 -0.0799
H 3.0668 -0.5868 -0.3109
H -1.0783 0.9963 2.8499
H -1.1678 -1.8697 1.6506
H 4.1852 -0.8168 1.1471
C -2.3348 -1.6779 -0.1509
H -2.5849 -0.8483 1.8342
C -0.9223 0.1240 0.8825

Structure: C=C[C@@H]1CC[C@@H]2CCC[C@@H](S(N)(=O)=O)[C@H]2O1